Computed heats of reaction (gas phase, 298.15 K, ±1.2 kcal/mol)

| reaction | type | ΔH (kcal/mol) |
| --- | --- | --- |
| CC(C)(C)COc1cc2ccc(C(C)(C)C)cc2cc1NO + O[N+](=O)[O-] (nitric acid) ⇌ CC(C)(C)COc1cc2ccc(C(C)(C)C)cc2c([N+](=O)[O-])c1NO + O (water) | nitration of the aromatic ring with nitric acid | -26.2 |
| CC(C)(C)COc1cc2ccc(C(C)(C)C)cc2cc1NO + ClCl (chlorine) ⇌ CC(C)(C)COc1cc2ccc(C(C)(C)CCl)cc2cc1NO + Cl (hydrogen chloride) | chlorination of a saturated carbon | -29.5 |
| CC(C)(C)COc1cc2ccc(C(C)(C)C)cc2cc1NO + O[N+](=O)[O-] (nitric acid) ⇌ CC(C)(C)COc1cc2cc([N+](=O)[O-])c(C(C)(C)C)cc2cc1NO + O (water) | nitration of the aromatic ring with nitric acid | -25.1 |
| CC(C)(C)COc1cc2ccc(C(C)(C)C)cc2cc1NO + C (methane) ⇌ CC(C)C (isobutane) + CCOc1cc2ccc(C(C)(C)C)cc2cc1NO | exchange of groups with methane | 5.5 |
| CC(C)(C)COc1cc2ccc(C(C)(C)C)cc2cc1NO + C (methane) ⇌ CC (ethane) + CC(C)COc1cc2ccc(C(C)(C)C)cc2cc1NO | exchange of groups with methane | 4.8 |
| CC(C)(C)COc1cc2ccc(C(C)(C)C)cc2cc1NO + ClCl (chlorine) ⇌ CC(C)(CCl)COc1cc2ccc(C(C)(C)C)cc2cc1NO + Cl (hydrogen chloride) | chlorination of a saturated carbon | -28.6 |
| CC(C)(C)COc1cc2ccc(C(C)(C)C)cc2cc1NO + ClCl (chlorine) ⇌ CC(C)(C)COc1cc2ccc(C(C)(C)C)c(Cl)c2cc1NO + Cl (hydrogen chloride) | chlorination of the aromatic ring | -25.6 |
| CC(C)(C)COc1cc2ccc(C(C)(C)C)cc2cc1NO + ClCl (chlorine) ⇌ CC(C)(C)COc1cc2c(Cl)cc(C(C)(C)C)cc2cc1NO + Cl (hydrogen chloride) | chlorination of the aromatic ring | -31.3 |
| CC(C)(C)COc1cn(C(=O)O)cc1C(O)=NOC(F)F + [H][H] (hydrogen) ⇌ CC(C)(C)COc1cn(C(=O)O)cc1C(O)NOC(F)F | hydrogenation of the C=N bond | -8.6 |
| CC(C)(C)COc1cn(C(=O)O)cc1C(O)=NOC(F)F + ClCl (chlorine) ⇌ CC(C)(C)COc1cn(C(=O)O)c(Cl)c1C(O)=NOC(F)F + Cl (hydrogen chloride) | chlorination of the aromatic ring | -18.8 |
| CC(C)(C)COc1cn(C(=O)O)cc1C(O)=NOC(F)F + C (methane) ⇌ CC (ethane) + CC(C)COc1cn(C(=O)O)cc1C(O)=NOC(F)F | exchange of groups with methane | 5.5 |
| CC(C)(C)COc1cn(C(=O)O)cc1C(O)=NOC(F)F + O[N+](=O)[O-] (nitric acid) ⇌ CC(C)(C)COc1cn(C(=O)O)c([N+](=O)[O-])c1C(O)=NOC(F)F + O (water) | nitration of the aromatic ring with nitric acid | -14.3 |
| CC(C)(C)COc1cn(C(=O)O)cc1C(O)=NOC(F)F + ClCl (chlorine) ⇌ CC(C)(C)COc1cn(C(=O)O)cc1C(O)=NOC(F)(F)Cl + Cl (hydrogen chloride) | chlorination of a saturated carbon | -26.4 |
| CC(C)(C)COc1cn(C(=O)O)cc1C(O)=NOC(F)F + ClCl (chlorine) ⇌ CC(C)(C)C(Cl)Oc1cn(C(=O)O)cc1C(O)=NOC(F)F + Cl (hydrogen chloride) | chlorination of a saturated carbon | -31.8 |
| CC(C)(C)COc1cn(C(=O)O)cc1C(O)=NOC(F)F + CN (methylamine) ⇌ CNC(=O)n1cc(OCC(C)(C)C)c(C(O)=NOC(F)F)c1 + O (water) | condensation of the acid with methylamine | -6.5 |
| CC(C)(C)COc1cn(C(=O)O)cc1C(O)=NOC(F)F + O[N+](=O)[O-] (nitric acid) ⇌ CC(C)(C)COc1c(C(O)=NOC(F)F)cn(C(=O)O)c1[N+](=O)[O-] + O (water) | nitration of the aromatic ring with nitric acid | -16.4 |
| CC(C)(C)COc1cnc2cc(CCc3ccccc3)ccc2c1 + C (methane) ⇌ CCc1ccc2cc(OCC(C)(C)C)cnc2c1 + Cc1ccccc1 (toluene) | exchange of groups with methane | 3.9 |
| CC(C)(C)COc1cnc2cc(CCc3ccccc3)ccc2c1 + O[N+](=O)[O-] (nitric acid) ⇌ CC(C)(C)COc1cnc2cc(CCc3ccccc3)c([N+](=O)[O-])cc2c1 + O (water) | nitration of the aromatic ring with nitric acid | -26.2 |
| CC(C)(C)COc1cnc2cc(CCc3ccccc3)ccc2c1 + O[N+](=O)[O-] (nitric acid) ⇌ CC(C)(C)COc1cnc2cc(CCc3ccccc3)ccc2c1[N+](=O)[O-] + O (water) | nitration of the aromatic ring with nitric acid | -22.5 |
| CC(C)(C)COc1cnc2cc(CCc3ccccc3)ccc2c1 + ClCl (chlorine) ⇌ CC(C)(C)COc1cnc2cc(CC(Cl)c3ccccc3)ccc2c1 + Cl (hydrogen chloride) | chlorination of a saturated carbon | -30.2 |
| CC(C)(C)COc1cnc2cc(CCc3ccccc3)ccc2c1 + C (methane) ⇌ CC (ethane) + CC(C)COc1cnc2cc(CCc3ccccc3)ccc2c1 | exchange of groups with methane | 5.8 |
| CC(C)(C)COc1cnc2cc(CCc3ccccc3)ccc2c1 + ClCl (chlorine) ⇌ CC(C)(C)COc1cnc2c(Cl)c(CCc3ccccc3)ccc2c1 + Cl (hydrogen chloride) | chlorination of the aromatic ring | -28.4 |
| CC(C)(C)COc1cnc2cc(CCc3ccccc3)ccc2c1 + ClCl (chlorine) ⇌ CC(C)(C)COc1cnc2cc(C(Cl)Cc3ccccc3)ccc2c1 + Cl (hydrogen chloride) | chlorination of a saturated carbon | -29.8 |
| CC(C)(C)COc1cnc2cc(CCc3ccccc3)ccc2c1 + ClCl (chlorine) ⇌ CC(C)(C)COc1cc2ccc(CCc3ccccc3)cc2nc1Cl + Cl (hydrogen chloride) | chlorination of the aromatic ring | -29.7 |
| CC(C)(C)COc1nnon1 + C (methane) ⇌ CC (ethane) + CC(C)COc1nnon1 | exchange of groups with methane | 5.4 |
| CC(C)(C)COc1nnon1 + ClCl (chlorine) ⇌ CC(C)(C)C(Cl)Oc1nnon1 + Cl (hydrogen chloride) | chlorination of a saturated carbon | -29.0 |
| CC(C)(C)COc1nnon1 + ClCl (chlorine) ⇌ CC(C)(CCl)COc1nnon1 + Cl (hydrogen chloride) | chlorination of a saturated carbon | -27.4 |